Deprotonation enthalpies of CSc1ccncc1O (calculated, gas phase, 298.15 K, from a machine-learned potential, ±0.5 kcal/mol):

ion formed: atom; deprotonation enthalpy (kcal/mol)
CSc1ccncc1[O-]: O; 338.7